Conformers (computed, gas phase, atoms numbered as in the SMILES, hydrogens last, ±0.004 eV):

c1cnnc(C[C@]23CCN[C@@H]2CCS3)c1

| conformer | shape | ΔE (eV) |
| --- | --- | --- |
| 1 | N4-C5-C6-C7 96°; C5-C6-C7-C8 -63° | 0.000 |
| 2 | N4-C5-C6-C7 92°; C5-C6-C7-C8 -63° | 0.004 |
| 3 | N4-C5-C6-C7 -99°; C5-C6-C7-C8 161° | 0.020 |
| 4 | N4-C5-C6-C7 -84°; C5-C6-C7-C8 44° | 0.101 |

Cc1ccc([C@@H]2CC[C@@H](N)CC2)cc1

| conformer | shape | ΔE (eV) |
| --- | --- | --- |
| 1 | C4-C5-C6-C7 62°; C8-C9-N10-H26 -178°; C5 on C6 equatorial; N10 on C9 equatorial | 0.000 |
| 2 | C4-C5-C6-C7 -110°; C8-C9-N10-H26 -61° | 0.289 |
| 3 | C4-C5-C6-C7 55°; C8-C9-N10-H26 -69° | 0.290 |
| 4 | C4-C5-C6-C7 -111°; C8-C9-N10-H26 63° | 0.316 |
| 5 | C4-C5-C6-C7 -117°; C8-C9-N10-H26 60° | 0.339 |

C=C[C@H](O/C=C\C(=O)O)c1ccc([N+](=O)[O-])cc1

| conformer | shape | ΔE (eV) |
| --- | --- | --- |
| 1 | C1-C2-C3-O4 -122°; C2-C3-O4-C5 69°; C3-O4-C5-C6 178°; C5-C6-C7-O8 0°; C6-C7-O9-H25 180° | 0.000 |
| 2 | C1-C2-C3-O4 3°; C2-C3-O4-C5 172°; C3-O4-C5-C6 174°; C5-C6-C7-O8 0°; C6-C7-O9-H25 180° | 0.028 |
| 3 | C1-C2-C3-O4 -126°; C2-C3-O4-C5 163°; C3-O4-C5-C6 153°; C5-C6-C7-O8 -12°; C6-C7-O9-H25 179° | 0.034 |
| 4 | C1-C2-C3-O4 2°; C2-C3-O4-C5 170°; C3-O4-C5-C6 173°; C5-C6-C7-O8 180°; C6-C7-O9-H25 -180° | 0.064 |
| 5 | C1-C2-C3-O4 130°; C2-C3-O4-C5 163°; C3-O4-C5-C6 160°; C5-C6-C7-O8 173°; C6-C7-O9-H25 -180° | 0.071 |

C#C[C@H]1C(=O)N[C@H]1C(=O)OC

| conformer | shape | ΔE (eV) |
| --- | --- | --- |
| 1 | N6-C7-C8-O9 3°; C7-C8-O10-C11 -176° | 0.000 |
| 2 | N6-C7-C8-O9 -163°; C7-C8-O10-C11 175° | 0.035 |

C#C[C@H]1C(=O)N[C@@H]1C(=O)OC

| conformer | shape | ΔE (eV) |
| --- | --- | --- |
| 1 | N6-C7-C8-O9 0°; C7-C8-O10-C11 179° | 0.000 |
| 2 | N6-C7-C8-O9 -154°; C7-C8-O10-C11 178° | 0.051 |
| 3 | N6-C7-C8-O9 -165°; C7-C8-O10-C11 180° | 0.052 |

Fc1ccc(-c2cccc(CC3CC3)c2)cc1

| conformer | shape | ΔE (eV) |
| --- | --- | --- |
| 1 | C4-C5-C6-C7 -39°; C9-C10-C11-C12 -84°; C10-C11-C12-C13 -154° | 0.000 |
| 2 | C4-C5-C6-C7 -39°; C9-C10-C11-C12 86°; C10-C11-C12-C13 -156° | 0.003 |
| 3 | C4-C5-C6-C7 -140°; C9-C10-C11-C12 -78°; C10-C11-C12-C13 -152° | 0.004 |
| 4 | C4-C5-C6-C7 -39°; C9-C10-C11-C12 -93°; C10-C11-C12-C13 84° | 0.004 |
| 5 | C4-C5-C6-C7 39°; C9-C10-C11-C12 58°; C10-C11-C12-C13 -161° | 0.016 |